# Heats of reaction, calculated (isolated molecules, 298.15 K, ±0.7 kcal/mol)

reaction: type | heat of reaction (kcal/mol) | ΔG (kcal/mol) | log10 K
c1ccc2c3c(nnc2c1)CCNC3 + chlorine, ClCl → Clc1ccc2c3c(nnc2c1)CCNC3 + hydrogen chloride, Cl: chlorination of the aromatic ring | -28.8 | -28.3 | 20.7
c1ccc2c3c(nnc2c1)CCNC3 + chlorine, ClCl → ClC1CNCc2c1nnc1ccccc21 + hydrogen chloride, Cl: chlorination of a saturated carbon | -30.3 | -29.6 | 21.7
c1ccc2c3c(nnc2c1)CCNC3 + chlorine, ClCl → Clc1ccc2nnc3c(c2c1)CNCC3 + hydrogen chloride, Cl: chlorination of the aromatic ring | -29.3 | -28.8 | 21.1
c1ccc2c3c(nnc2c1)CCNC3 + nitric acid, O[N+](=O)[O-] → O=[N+]([O-])c1cccc2nnc3c(c12)CNCC3 + water, O: nitration of the aromatic ring with nitric acid | -23.1 | -21.4 | 15.7
O=CCCC(F)Cl + methylamine, CN → CN=CCCC(F)Cl + water, O: imine formation with methylamine | -5.5 | -4.1 | 3.0
O=CCCC(F)Cl + chlorine, ClCl → O=CCCC(F)(Cl)Cl + hydrogen chloride, Cl: chlorination of a saturated carbon | -27.0 | -26.3 | 19.3
O=CCCC(F)Cl + hydrogen peroxide, OO → O=C(O)CCC(F)Cl + water, O: oxidation of the C(=O)-H group with hydrogen peroxide | -88.7 | -87.3 | 64.0
O=CCCC(F)Cl + methane, C → CCCC=O + FCCl: exchange of groups with methane | 9.0 | 6.4 | -4.7
CC(=O)C1CCC(=O)C(CO)C1 + methanol, CO → COC1(O)CCC(C(C)=O)CC1CO: addition of methanol to the carbonyl group | -7.3 | 6.6 | -4.8
CC(=O)C1CCC(=O)C(CO)C1 → CC(=O)C1CCC(=O)C(C=O)C1 + hydrogen, [H][H]: loss of hydrogen from the alcohol | 20.2 | 11.0 | -8.1
CC(=O)C1CCC(=O)C(CO)C1 → C=C1CC(C(C)=O)CCC1=O + water, O: loss of water | 10.1 | -1.6 | 1.2
CC(=O)C1CCC(=O)C(CO)C1 + hydrogen, [H][H] → CC(=O)C1CCC(O)C(CO)C1: hydrogenation of the C=O bond | -15.0 | -6.2 | 4.6
O=[N+]([O-])c1nsnc1CO + methane, C → methanol, CO + Cc1nsnc1[N+](=O)[O-]: exchange of groups with methane | 3.9 | 1.4 | -1.1
O=[N+]([O-])c1nsnc1CO + chlorine, ClCl → O=[N+]([O-])c1nsnc1C(O)Cl + hydrogen chloride, Cl: chlorination of a saturated carbon | -30.5 | -29.7 | 21.8
O=[N+]([O-])c1nsnc1CO + 3 hydrogen, [H][H] → Nc1nsnc1CO + 2 water, O: reduction of the nitro group with hydrogen | -121.7 | -118.6 | 87.0
O=[N+]([O-])c1nsnc1CO → O=Cc1nsnc1[N+](=O)[O-] + hydrogen, [H][H]: loss of hydrogen from the alcohol | 23.5 | 14.1 | -10.3